Torsional energies, computed (isolated molecules, the rest relaxed at each angle, atoms numbered as in the SMILES, hydrogens last, ±0.4 kJ/mol)

CC=C=Cc1cccs1

{"c3_c4_c5_c6_angle_degrees": -150, "energy_kj_per_mol": 4.0}
{"c3_c4_c5_c6_angle_degrees": -120, "energy_kj_per_mol": 13.2}
{"c3_c4_c5_c6_angle_degrees": -90, "energy_kj_per_mol": 18.2}
{"c3_c4_c5_c6_angle_degrees": -60, "energy_kj_per_mol": 13.2}
{"c3_c4_c5_c6_angle_degrees": -30, "energy_kj_per_mol": 6.5}
{"c3_c4_c5_c6_angle_degrees": 0, "energy_kj_per_mol": 4.0}
{"c3_c4_c5_c6_angle_degrees": 30, "energy_kj_per_mol": 6.5}
{"c3_c4_c5_c6_angle_degrees": 60, "energy_kj_per_mol": 13.2}
{"c3_c4_c5_c6_angle_degrees": 90, "energy_kj_per_mol": 18.2}
{"c3_c4_c5_c6_angle_degrees": 120, "energy_kj_per_mol": 13.2}
{"c3_c4_c5_c6_angle_degrees": 150, "energy_kj_per_mol": 4.0}
{"c3_c4_c5_c6_angle_degrees": 180, "energy_kj_per_mol": 0.0}

N=Cc1ccncc1

{"n1_c2_c3_c4_angle_degrees": -150, "energy_kj_per_mol": 1.4}
{"n1_c2_c3_c4_angle_degrees": -120, "energy_kj_per_mol": 8.5}
{"n1_c2_c3_c4_angle_degrees": -90, "energy_kj_per_mol": 14.6}
{"n1_c2_c3_c4_angle_degrees": -60, "energy_kj_per_mol": 8.8}
{"n1_c2_c3_c4_angle_degrees": -30, "energy_kj_per_mol": 1.4}
{"n1_c2_c3_c4_angle_degrees": 0, "energy_kj_per_mol": 0.0}
{"n1_c2_c3_c4_angle_degrees": 30, "energy_kj_per_mol": 1.4}
{"n1_c2_c3_c4_angle_degrees": 60, "energy_kj_per_mol": 8.8}
{"n1_c2_c3_c4_angle_degrees": 90, "energy_kj_per_mol": 14.6}
{"n1_c2_c3_c4_angle_degrees": 120, "energy_kj_per_mol": 8.5}
{"n1_c2_c3_c4_angle_degrees": 150, "energy_kj_per_mol": 1.4}
{"n1_c2_c3_c4_angle_degrees": 180, "energy_kj_per_mol": 0.0}

C[SiH2]Cc1ccccc1

{"c1_si2_c3_c4_angle_degrees": -150, "energy_kj_per_mol": 6.7}
{"c1_si2_c3_c4_angle_degrees": -120, "energy_kj_per_mol": 11.2}
{"c1_si2_c3_c4_angle_degrees": -90, "energy_kj_per_mol": 5.5}
{"c1_si2_c3_c4_angle_degrees": -60, "energy_kj_per_mol": 0.0}
{"c1_si2_c3_c4_angle_degrees": -30, "energy_kj_per_mol": 3.6}
{"c1_si2_c3_c4_angle_degrees": 0, "energy_kj_per_mol": 8.4}
{"c1_si2_c3_c4_angle_degrees": 30, "energy_kj_per_mol": 3.6}
{"c1_si2_c3_c4_angle_degrees": 60, "energy_kj_per_mol": 0.0}
{"c1_si2_c3_c4_angle_degrees": 90, "energy_kj_per_mol": 5.5}
{"c1_si2_c3_c4_angle_degrees": 120, "energy_kj_per_mol": 11.2}
{"c1_si2_c3_c4_angle_degrees": 150, "energy_kj_per_mol": 6.7}
{"c1_si2_c3_c4_angle_degrees": 180, "energy_kj_per_mol": 2.3}

CO[C@@H]1CC[C@@H](CCl)C1=O

{"c5_c6_c7_cl8_angle_degrees": -150, "energy_kj_per_mol": 14.5}
{"c5_c6_c7_cl8_angle_degrees": -120, "energy_kj_per_mol": 16.4}
{"c5_c6_c7_cl8_angle_degrees": -90, "energy_kj_per_mol": 7.3}
{"c5_c6_c7_cl8_angle_degrees": -60, "energy_kj_per_mol": 2.3}
{"c5_c6_c7_cl8_angle_degrees": -30, "energy_kj_per_mol": 12.1}
{"c5_c6_c7_cl8_angle_degrees": 0, "energy_kj_per_mol": 18.4}
{"c5_c6_c7_cl8_angle_degrees": 30, "energy_kj_per_mol": 8.5}
{"c5_c6_c7_cl8_angle_degrees": 60, "energy_kj_per_mol": 0.0}
{"c5_c6_c7_cl8_angle_degrees": 90, "energy_kj_per_mol": 12.5}
{"c5_c6_c7_cl8_angle_degrees": 120, "energy_kj_per_mol": 30.1}
{"c5_c6_c7_cl8_angle_degrees": 150, "energy_kj_per_mol": 26.6}
{"c5_c6_c7_cl8_angle_degrees": 180, "energy_kj_per_mol": 17.3}

N=Cc1ccc(Cl)cc1

{"n1_c2_c3_c4_angle_degrees": -150, "energy_kj_per_mol": 5.0}
{"n1_c2_c3_c4_angle_degrees": -120, "energy_kj_per_mol": 18.3}
{"n1_c2_c3_c4_angle_degrees": -90, "energy_kj_per_mol": 27.2}
{"n1_c2_c3_c4_angle_degrees": -60, "energy_kj_per_mol": 18.4}
{"n1_c2_c3_c4_angle_degrees": -30, "energy_kj_per_mol": 5.1}
{"n1_c2_c3_c4_angle_degrees": 0, "energy_kj_per_mol": 0.0}
{"n1_c2_c3_c4_angle_degrees": 30, "energy_kj_per_mol": 5.1}
{"n1_c2_c3_c4_angle_degrees": 60, "energy_kj_per_mol": 18.4}
{"n1_c2_c3_c4_angle_degrees": 90, "energy_kj_per_mol": 27.2}
{"n1_c2_c3_c4_angle_degrees": 120, "energy_kj_per_mol": 18.3}
{"n1_c2_c3_c4_angle_degrees": 150, "energy_kj_per_mol": 5.0}
{"n1_c2_c3_c4_angle_degrees": 180, "energy_kj_per_mol": 0.0}

C#CC/C=C/C(=C)C

{"c4_c5_c6_c7_angle_degrees": -150, "energy_kj_per_mol": 7.3}
{"c4_c5_c6_c7_angle_degrees": -120, "energy_kj_per_mol": 21.6}
{"c4_c5_c6_c7_angle_degrees": -90, "energy_kj_per_mol": 23.3}
{"c4_c5_c6_c7_angle_degrees": -60, "energy_kj_per_mol": 15.3}
{"c4_c5_c6_c7_angle_degrees": -30, "energy_kj_per_mol": 12.9}
{"c4_c5_c6_c7_angle_degrees": 0, "energy_kj_per_mol": 15.7}
{"c4_c5_c6_c7_angle_degrees": 30, "energy_kj_per_mol": 12.9}
{"c4_c5_c6_c7_angle_degrees": 60, "energy_kj_per_mol": 15.3}
{"c4_c5_c6_c7_angle_degrees": 90, "energy_kj_per_mol": 23.3}
{"c4_c5_c6_c7_angle_degrees": 120, "energy_kj_per_mol": 21.6}
{"c4_c5_c6_c7_angle_degrees": 150, "energy_kj_per_mol": 7.3}
{"c4_c5_c6_c7_angle_degrees": 180, "energy_kj_per_mol": 0.0}